Enthalpies of isomers, computed (gas phase, 298.15 K)

C12H14O (±0.2 kcal/mol):

isomer	ΔH relative to the lowest isomer listed (kcal/mol)
CCC(=O)/C=C\Cc1ccccc1	1.9
CCC(=O)/C=C/Cc1ccccc1	0.0

C7H8O3 (±0.5 kcal/mol):

isomer	ΔH relative to the lowest isomer listed (kcal/mol)
COC(=O)CC#CCC=O	24.1
O=C(O)/C=C/C=C/[C@@H]1CO1	16.5
CC(=O)O/C=C/C=C/C=O	0.3
O=C(CO)Cc1ccco1	0.0

C9H12O3 (±0.2 kcal/mol):

isomer	ΔH relative to the lowest isomer listed (kcal/mol)
C=C[C@@H](O/C=C/[C@@H]1CO1)[C@H]1CO1	0.9
C=C[C@@H](O/C=C/[C@@H]1CO1)[C@@H]1CO1	0.5
C=C[C@@H](O/C=C/[C@H]1CO1)[C@@H]1CO1	0.4
C=C[C@@H](O/C=C/[C@H]1CO1)[C@H]1CO1	0.0

C7H12N2O5S (±0.2 kcal/mol):

isomer	ΔH relative to the lowest isomer listed (kcal/mol)
COC(=O)N1CO[C@@H]2[C@@H]1C[C@@H]2S(N)(=O)=O	33.4
COC(=O)N1CO[C@H]2[C@H](S(N)(=O)=O)C[C@@H]21	30.7
COC(=O)N1CO[C@@H]2[C@H]1C[C@H]2S(N)(=O)=O	0.2
COC(=O)N1CO[C@@H]2[C@H](S(N)(=O)=O)C[C@@H]21	0.0

C11H22ClN3O3S (±0.3 kcal/mol):

isomer	ΔH relative to the lowest isomer listed (kcal/mol)
CC(C)[C@@H]1CC[C@@H](/C(=N\OCN)S(N)(=O)=O)[C@@H](Cl)C1	3.1
CC(C)[C@@H]1CC[C@@H](/C(=N\OCN)S(N)(=O)=O)[C@H](Cl)C1	0.9
CC(C)[C@@H]1CC[C@@H](/C(=N/OCN)S(N)(=O)=O)[C@@H](Cl)C1	0.9
CC(C)[C@@H]1CC[C@@H](/C(=N/OCN)S(N)(=O)=O)[C@H](Cl)C1	0.0

C15H21NO2S2 (±0.3 kcal/mol):

isomer	ΔH relative to the lowest isomer listed (kcal/mol)
CCO[C@@]1(CSc2ccccc2)C[C@@H](C(N)=O)CCS1	0.2
CCO[C@@]1(CSc2ccccc2)C[C@H](C(N)=O)CCS1	0.0

C14H20N4O5 (±0.3 kcal/mol):

isomer	ΔH relative to the lowest isomer listed (kcal/mol)
CN(C)[C@@]1(C)C[C@@]2([N+](=O)[O-])O[C@@H](/C=N\O)[C@@H](Oc3ccc[nH]3)[C@H]12	31.1
CN(C)[C@@]1(C)C[C@@]2([N+](=O)[O-])O[C@@H](/C=N/O)[C@@H](Oc3ccc[nH]3)[C@H]12	29.6
CN(C)[C@@]1(C)C[C@@]2([N+](=O)[O-])O[C@H](/C=N/O)[C@H](Oc3ccc[nH]3)[C@@H]12	0.8
CN(C)[C@@]1(C)C[C@@]2([N+](=O)[O-])O[C@@H](/C=N/O)[C@H](Oc3ccc[nH]3)[C@@H]12	0.0

C6H10O3S (±0.2 kcal/mol):

isomer	ΔH relative to the lowest isomer listed (kcal/mol)
COCCOC(=O)/C=C/S	1.6
COCCOC(=O)/C=C\S	0.0